Computed bond lengths and angles (isolated molecules, atoms numbered as in the SMILES, hydrogens last)

Cc1nnn(/C=N/O)c1N:

bond,length (Å)
C1-C2,1.487
C2:N3,1.366
N3:N4,1.289
N4:N5,1.375
N5-C6,1.383
C6=N7,1.273
N7-O8,1.399
N5:C9,1.361
C9-N10,1.375
C9:C2,1.375

angle,value (degrees)
C1-C2-N3,123.1
C1-C2-C9,128.9
N3-C2-C9,108.0
C2-N3-N4,110.6
N3-N4-N5,106.6
N4-N5-C6,118.2
N4-N5-C9,110.4
C6-N5-C9,131.4
N5-C6-N7,120.3
C6-N7-O8,109.6
N5-C9-N10,123.7
N5-C9-C2,104.4
N10-C9-C2,131.7

Cc1nnn(CCc2ncnn2[C@H](C)[C@@]2(OC(F)(F)F)CN2)n1:

bond,length (Å)
C1-C2,1.484
C2:N3,1.353
N3:N4,1.312
N4:N5,1.318
N5-C6,1.449
C6-C7,1.526
C7-C8,1.491
C8:N9,1.324
N9:C10,1.353
C10:N11,1.320
N11:N12,1.359
N12-C13,1.454
C13-C14,1.522
C13-C15,1.523
C15-O16,1.426
O16-C17,1.338
C17-F18,1.341
C17-F19,1.322
C17-F20,1.336
C15-C21,1.473
C21-N22,1.479
N5:N23,1.326
N23:C2,1.329
N12:C8,1.349
N22-C15,1.427

angle,value (degrees)
C1-C2-N3,124.0
C1-C2-N23,124.2
N3-C2-N23,111.9
C2-N3-N4,106.4
N3-N4-N5,106.0
N4-N5-C6,123.4
N4-N5-N23,114.0
C6-N5-N23,122.5
N5-C6-C7,111.1
C6-C7-C8,110.9
C7-C8-N9,123.1
C7-C8-N12,126.9
N9-C8-N12,109.9
C8-N9-C10,103.1

Cc1nnn(Cc2cccc3n[nH]cc23)n1:

bond,length (Å)
C1-C2,1.484
C2:N3,1.352
N3:N4,1.311
N4:N5,1.318
N5-C6,1.455
C6-C7,1.500
C7:C8,1.369
C8:C9,1.427
C9:C10,1.367
C10:C11,1.417
C11:N12,1.344
N12:N13,1.340
N13:C14,1.347
C14:C15,1.393
N5:N16,1.324
N16:C2,1.329
C15:C7,1.421
C15:C11,1.425

angle,value (degrees)
C1-C2-N3,124.0
C1-C2-N16,124.0
N3-C2-N16,112.0
C2-N3-N4,106.2
N3-N4-N5,106.2
N4-N5-C6,122.6
N4-N5-N16,114.0
C6-N5-N16,123.3
N5-C6-C7,112.2
C6-C7-C8,121.5
C6-C7-C15,121.0
C8-C7-C15,117.5
C7-C8-C9,121.9
C8-C9-C10,121.8

Cc1nnnc(/C=N\O)c1NN:

bond,length (Å)
C1-C2,1.495
C2:N3,1.321
N3:N4,1.336
N4:N5,1.303
N5:C6,1.348
C6-C7,1.476
C7=N8,1.279
N8-O9,1.403
C6:C10,1.394
C10-N11,1.363
N11-N12,1.403
C10:C2,1.413

angle,value (degrees)
C1-C2-N3,116.9
C1-C2-C10,121.3
N3-C2-C10,121.8
C2-N3-N4,120.8
N3-N4-N5,120.1
N4-N5-C6,121.8
N5-C6-C7,111.1
N5-C6-C10,120.7
C7-C6-C10,128.2
C6-C7-N8,128.1
C7-N8-O9,111.7
C6-C10-N11,126.5
C6-C10-C2,114.0
N11-C10-C2,119.5

Cc1nnnc(C=O)c1N(CN)OCC1OCCO1:

bond,length (Å)
C1-C2,1.496
C2:N3,1.334
N3:N4,1.329
N4:N5,1.307
N5:C6,1.341
C6-C7,1.487
C7=O8,1.210
C6:C9,1.395
C9-N10,1.392
N10-C11,1.458
C11-N12,1.441
N10-O13,1.411
O13-C14,1.422
C14-C15,1.511
C15-O16,1.401
O16-C17,1.421
C17-C18,1.530
C18-O19,1.429
C9:C2,1.409
O19-C15,1.411

angle,value (degrees)
C1-C2-N3,114.7
C1-C2-C9,124.9
N3-C2-C9,120.3
C2-N3-N4,122.0
N3-N4-N5,120.2
N4-N5-C6,120.8
N5-C6-C7,111.6
N5-C6-C9,122.0
C7-C6-C9,126.1
C6-C7-O8,125.7
C6-C9-N10,120.1
C6-C9-C2,114.4
N10-C9-C2,125.4
C9-N10-C11,118.7